**Calculated tautomeric equilibria (gas phase, 298.15 K, ±0.016 eV)**

tautomer A: tautomer B | ΔH (A to B) (eV) | ΔG (A to B) (eV)
OCn1nnc(O)n1: O=c1nnn(CO)[nH]1 | 0.649 | 0.653